**Computed tautomers (isolated molecules, 298.15 K, ±0.3 to 1 kcal/mol)**

tautomer A                            tautomer B                                 ΔH (A to B) (kcal/mol)  ΔG (A to B) (kcal/mol)
CNc1n[nH]cc1C(=O)c1cc2c(o1)CCC(Cl)C2  CNC1=NN=CC1=C(O)c1cc2c(o1)CCC(Cl)C2        23.1                    23.4
CNc1n[nH]cc1C(=O)c1cc2c(o1)CCC(Cl)C2  CNc1n[nH]cc1C(O)=c1cc2c(o1)=CCC(Cl)C2      21.7                    21.5
CNc1n[nH]cc1C(=O)c1cc2c(o1)CCC(Cl)C2  CN=c1[nH][nH]cc1C(O)=c1cc2c(o1)=CCC(Cl)C2  37.4                    37.6
CNc1n[nH]cc1C(=O)c1cc2c(o1)CCC(Cl)C2  CN=c1[nH][nH]cc1C(=O)c1cc2c(o1)CCC(Cl)C2   28.3                    28.4
NCCC(=O)NCN                           NCC=C(O)NCN                                22.3                    22.6
NCCC(=O)NCN                           NCCC(O)=NCN                                12.8                    13.0
O=C(O)C1C=CC=CC=C1                    O=C(O)C1=CC=CCC=C1                         -2.9                    -2.9
O=C(O)C1C=CC=CC=C1                    OC(O)=C1C=CC=CC=C1                         20.1                    19.6
N=C(N)CC(N)=O                         NC(=O)C=C(N)N                              -1.3                    -0.6
N=C(N)CC(N)=O                         N=C(N)C=C(N)O                              7.9                     8.8
N=C(N)CC(N)=O                         N=C(N)CC(=N)O                              13.7                    13.9
N=C(N)CC(N)=O                         N=C(O)C=C(N)N                              13.5                    14.4
N#CCCC(=O)NO                          N#CCCC(O)N=O                               24.0                    23.9
N#CCCC(=O)NO                          N#CCCC(O)=NO                               1.4                     1.2
N#CCCC(=O)NO                          N#CCC=C(O)NO                               21.8                    21.6
[N-]=[N+]=NCC=CCC(N)=O                [N-]=[N+]=NCC=CCC(=N)O                     11.2                    12.4
[N-]=[N+]=NCC=CCC(N)=O                [N-]=[N+]=NCC=CC=C(N)O                     17.0                    17.7
NC(C(=O)O)C(=O)OC[N+](=O)[O-]         NC(C(=O)O)=C(O)OC[N+](=O)[O-]              8.3                     9.2
NC(C(=O)O)C(=O)OC[N+](=O)[O-]         N=C(C(=O)OC[N+](=O)[O-])C(O)O              22.5                    22.1
NC(C(=O)O)C(=O)OC[N+](=O)[O-]         NC(C(=O)OC[N+](=O)[O-])=C(O)O              4.4                     5.3
NC(C(=O)O)C(=O)OC[N+](=O)[O-]         NC(C(=O)O)C(=O)OC=[N+]([O-])O              17.3                    16.9
CC(=O)Nc1cc2ccc(CO)cc2o1              C=C(O)N=C1Cc2ccc(CO)cc2O1                  25.1                    25.8
CC(=O)Nc1cc2ccc(CO)cc2o1              CC(=O)N=C1Cc2ccc(CO)cc2O1                  7.5                     7.8
CC(=O)Nc1cc2ccc(CO)cc2o1              CC(O)=Nc1cc2ccc(CO)cc2o1                   7.5                     8.2
CC(=O)Nc1cc2ccc(CO)cc2o1              C=C(O)Nc1cc2ccc(CO)cc2o1                   23.6                    24.1
Nc1ccncc1OC1CC1OCc1ccc2ccccc2c1       N=c1cc[nH]cc1OC1CC1OCc1ccc2ccccc2c1        17.3                    17.5
COc1ccc(C2COC(=O)C2S(C)=O)cc1         COc1ccc(C2COC(O)=C2S(C)=O)cc1              14.9                    15.2
NCNC(=O)CC1CC1                        NCNC(O)=CC1CC1                             23.1                    23.4
NCNC(=O)CC1CC1                        NCN=C(O)CC1CC1                             12.5                    12.8